Reaction thermochemistry (calculated, isolated molecules, 298.15 K, ±0.02 eV)

reaction	type	reaction enthalpy (eV)	ΔG (eV)
O=[N+]([O-])c1ccsc1CP + water (O) = PCc1cccs1 + nitric acid (O[N+](=O)[O-])	reverse of the nitration of the aromatic ring with nitric acid	1.306	1.225
methylphosphine (CP) + 2-methylthiophene (Cc1cccs1) = PCc1cccs1 + methane (C)	reverse of the exchange of groups with methane	-0.089	0.007
PCc1sccc1Cl + hydrogen chloride (Cl) = PCc1cccs1 + chlorine (ClCl)	reverse of the chlorination of the aromatic ring	1.265	1.239
O=[N+]([O-])c1ccc(CP)s1 + water (O) = PCc1cccs1 + nitric acid (O[N+](=O)[O-])	reverse of the nitration of the aromatic ring with nitric acid	1.172	1.114
PC(Cl)c1cccs1 + hydrogen chloride (Cl) = PCc1cccs1 + chlorine (ClCl)	reverse of the chlorination of a saturated carbon	1.158	1.126
PCc1cc(Cl)cs1 + hydrogen chloride (Cl) = PCc1cccs1 + chlorine (ClCl)	reverse of the chlorination of the aromatic ring	1.207	1.186
[SiH3]C(Cl)CCl + hydrogen chloride (Cl) = [SiH3]CCCl + chlorine (ClCl)	reverse of the chlorination of a saturated carbon	1.157	1.132
[SiH3]CC(Cl)Cl + hydrogen chloride (Cl) = [SiH3]CCCl + chlorine (ClCl)	reverse of the chlorination of a saturated carbon	1.181	1.150
OCC[SiH3] + hydrogen chloride (Cl) = [SiH3]CCCl + water (O)	reverse of the exchange of chlorine for hydroxyl	-0.272	-0.302
C=C[SiH3] + hydrogen chloride (Cl) = [SiH3]CCCl	reverse of the loss of hydrogen chloride	-0.666	-0.224
CC[SiH3] + chloromethane (CCl) = [SiH3]CCCl + methane (C)	reverse of the exchange of groups with methane	-0.209	-0.160
chloroethane (CCCl) + C[SiH3] = [SiH3]CCCl + methane (C)	reverse of the exchange of groups with methane	0.011	0.053
SCC1CCC1S = C1CC2SSCC12 + hydrogen ([H][H])	reverse of the cleavage of the disulfide with hydrogen	0.409	0.143
CCC1CSSC1 = C1CC2SSCC12 + hydrogen ([H][H])	reverse of the opening of the four-membered ring with hydrogen	1.211	0.910
ClC12CCC1SSC2 + hydrogen chloride (Cl) = C1CC2SSCC12 + chlorine (ClCl)	reverse of the chlorination of a saturated carbon	1.372	1.343
C1CCSSCC1 = C1CC2SSCC12 + hydrogen ([H][H])	reverse of the opening of the four-membered ring with hydrogen	1.307	0.951
ClC1CC2CSSC12 + hydrogen chloride (Cl) = C1CC2SSCC12 + chlorine (ClCl)	reverse of the chlorination of a saturated carbon	1.345	1.325
C=CCNC1CC1 = C=CC=NC1CC1 + hydrogen ([H][H])	reverse of the hydrogenation of the C=N bond	0.682	0.321
ethylene (C=C) + CC=NC1CC1 = C=CC=NC1CC1 + methane (C)	reverse of the exchange of groups with methane	-0.337	-0.289
propene (C=CC) + C=NC1CC1 = C=CC=NC1CC1 + methane (C)	reverse of the exchange of groups with methane	-0.467	-0.384
C=CC=NCCC = C=CC=NC1CC1 + hydrogen ([H][H])	reverse of the opening of the three-membered ring with hydrogen	1.510	1.179
C1=CCC(C=NC2CC2)CC1 = C=CC=NC1CC1 + 1,3-butadiene (C=CC=C)	reverse of the Diels-Alder reaction with 1,3-butadiene	1.570	0.946
ClCCC=NC1CC1 = C=CC=NC1CC1 + hydrogen chloride (Cl)	reverse of the addition of hydrogen chloride to the C=C bond	0.514	0.074
BrCCC=NC1CC1 = C=CC=NC1CC1 + hydrogen bromide (Br)	reverse of the addition of hydrogen bromide to the C=C bond	0.568	0.115
CC(O)C=NC1CC1 = C=CC=NC1CC1 + water (O)	reverse of the addition of water to the C=C bond	0.465	-0.020
SCC#CCCCl + hydrogen chloride (Cl) = CCC#CCS + chlorine (ClCl)	reverse of the chlorination of a saturated carbon	1.224	1.208
CC#CCC + methanethiol (CS) = CCC#CCS + methane (C)	reverse of the exchange of groups with methane	-0.044	0.050
ethane (CC) + CC#CCS = CCC#CCS + methane (C)	reverse of the exchange of groups with methane	-0.095	-0.045
CCC=CCS = CCC#CCS + hydrogen ([H][H])	reverse of the hydrogenation of the C#C bond to C=C	1.778	1.370
CC(Cl)C#CCS + hydrogen chloride (Cl) = CCC#CCS + chlorine (ClCl)	reverse of the chlorination of a saturated carbon	1.198	1.170
hydrogen cyanide (C#N) + CC1CCC(CN)C1 = N#CC1CCC(CN)C1 + methane (C)	reverse of the exchange of groups with methane	-0.436	-0.411
N#CC1CCC(CN)C1Cl + hydrogen chloride (Cl) = N#CC1CCC(CN)C1 + chlorine (ClCl)	reverse of the chlorination of a saturated carbon	1.327	1.290
NCC1CCC(C(N)=O)C1 = N#CC1CCC(CN)C1 + water (O)	reverse of the addition of water to the C≡N bond	0.803	0.260
CC1CCC(C#N)C1 + methylamine (CN) = N#CC1CCC(CN)C1 + methane (C)	reverse of the exchange of groups with methane	-0.204	-0.110
N#CC1(Cl)CCC(CN)C1 + hydrogen chloride (Cl) = N#CC1CCC(CN)C1 + chlorine (ClCl)	reverse of the chlorination of a saturated carbon	1.188	1.153
C=NN + ethylamine (CCN) = NCC=NN + methane (C)	reverse of the exchange of groups with methane	-0.297	-0.195
NCCNN = NCC=NN + hydrogen ([H][H])	reverse of the hydrogenation of the C=N bond	0.638	0.293
NN=CC(N)Cl + hydrogen chloride (Cl) = NCC=NN + chlorine (ClCl)	reverse of the chlorination of a saturated carbon	1.481	1.485
CC=NN + methylamine (CN) = NCC=NN + methane (C)	reverse of the exchange of groups with methane	-0.185	-0.073
ethylamine (CCN) + O=COCO = NCC(=O)OCO + methane (C)	reverse of the exchange of groups with methane	-0.439	-0.376
glycine (NCC(=O)O) + OCO = NCC(=O)OCO + water (O)	reverse of the hydrolysis of the C(=O)-O bond	-0.145	-0.091
NCC(=O)OC=O + hydrogen ([H][H]) = NCC(=O)OCO	reverse of the loss of hydrogen from the alcohol	-0.644	-0.235
NCC(=O)OC(O)Cl + hydrogen chloride (Cl) = NCC(=O)OCO + chlorine (ClCl)	reverse of the chlorination of a saturated carbon	1.255	1.251
CC(=O)OCO + methylamine (CN) = NCC(=O)OCO + methane (C)	reverse of the exchange of groups with methane	-0.182	-0.092
NC(Cl)C(=O)OCO + hydrogen chloride (Cl) = NCC(=O)OCO + chlorine (ClCl)	reverse of the chlorination of a saturated carbon	1.337	1.293